Molecules relaxed and distorted, calculated positions (nm). Atoms in the order of the SMILES, hydrogens last

**CC(=O)N[C@H]1C[C@H]1C(C)=O**

Relaxed:
{"atoms": ["C", "C", "O", "N", "C", "C", "C", "C", "C", "O", "H", "H", "H", "H", "H", "H", "H", "H", "H", "H", "H"],
 "positions": [[-0.1391, -0.056, -0.2504], [-0.0412, 0.0191, -0.1641], [0.079, 0.0158, -0.1835], [-0.0956, 0.0923, -0.0625], [-0.0113, 0.1516, 0.0354], [-0.0493, 0.1417, 0.1784], [0.0694, 0.0627, 0.1297], [0.0545, -0.084, 0.1114], [0.1817, -0.1616, 0.0926], [-0.0552, -0.1364, 0.1073], [-0.1297, -0.0209, -0.3529], [-0.1122, -0.1613, -0.2483], [-0.2422, -0.0445, -0.2178], [-0.1906, 0.0727, -0.0368], [0.0412, 0.24, 0.0022], [-0.1364, 0.0817, 0.2012], [-0.0312, 0.2263, 0.2428], [0.1685, 0.0987, 0.1528], [0.2484, -0.146, 0.1774], [0.2318, -0.1245, 0.0031], [0.1594, -0.2673, 0.0817]]}

334.0 kJ/mol higher:
{"atoms": ["C", "C", "O", "N", "C", "C", "C", "C", "C", "O", "H", "H", "H", "H", "H", "H", "H", "H", "H", "H", "H"],
 "positions": [[-0.1349, -0.0544, -0.2512], [-0.0385, 0.0087, -0.1702], [0.0749, 0.0197, -0.1894], [-0.0926, 0.0804, -0.0716], [-0.0103, 0.1372, 0.0273], [-0.0443, 0.146, 0.1785], [0.0704, 0.0609, 0.1405], [0.0641, -0.0928, 0.1128], [0.1825, -0.1592, 0.0913], [-0.0646, -0.1322, 0.1031], [-0.126, -0.0148, -0.356], [-0.1111, -0.1607, -0.2488], [-0.2575, -0.0395, -0.2185], [-0.1894, 0.0664, -0.0332], [0.0408, 0.2342, -0.0044], [-0.1449, 0.0809, 0.1923], [-0.0286, 0.2251, 0.2391], [0.1736, 0.0871, 0.1642], [0.2439, -0.1504, 0.1733], [0.2209, -0.1341, 0.0052], [0.1555, -0.2559, 0.0801]]}

**CC(=O)Nc1ccc(CCO)o1**

55.3 kJ/mol higher:
{"atoms": ["C", "C", "O", "N", "C", "C", "C", "C", "C", "C", "O", "O", "H", "H", "H", "H", "H", "H", "H", "H", "H", "H", "H"],
 "positions": [[0.0023, 0.3062, 0.2901], [0.0428, 0.2639, 0.1597], [0.0935, 0.3358, 0.0686], [0.0132, 0.1278, 0.1297], [0.0455, 0.0657, 0.0111], [0.1048, 0.101, -0.1044], [0.1051, -0.0179, -0.1909], [0.0513, -0.1177, -0.1212], [0.0125, -0.2583, -0.1452], [-0.1378, -0.2821, -0.1526], [-0.2031, -0.2682, -0.0264], [0.0066, -0.064, 0.0069], [-0.0591, 0.2374, 0.3446], [0.0963, 0.3126, 0.3503], [-0.0408, 0.4049, 0.2822], [-0.0264, 0.0731, 0.1999], [0.1437, 0.1968, -0.1283], [0.1443, -0.0268, -0.2858], [0.056, -0.2841, -0.2406], [0.0561, -0.3212, -0.0672], [-0.1541, -0.3846, -0.1812], [-0.1857, -0.2176, -0.2238], [-0.1746, -0.1887, 0.0118]]}

Relaxed:
{"atoms": ["C", "C", "O", "N", "C", "C", "C", "C", "C", "C", "O", "O", "H", "H", "H", "H", "H", "H", "H", "H", "H", "H", "H"],
 "positions": [[0.0041, 0.3075, 0.2918], [0.0416, 0.2604, 0.1536], [0.0929, 0.3328, 0.0709], [0.0151, 0.1282, 0.1285], [0.0465, 0.0646, 0.0095], [0.1065, 0.1015, -0.1059], [0.1061, -0.017, -0.1876], [0.0469, -0.1156, -0.1165], [0.013, -0.2574, -0.1441], [-0.1373, -0.2834, -0.1489], [-0.199, -0.2703, -0.0222], [0.0088, -0.066, 0.007], [-0.0633, 0.2395, 0.3434], [0.095, 0.3186, 0.3505], [-0.0425, 0.4053, 0.2831], [-0.0257, 0.0713, 0.2004], [0.1451, 0.199, -0.1283], [0.1458, -0.0268, -0.287], [0.0569, -0.2834, -0.2405], [0.0574, -0.3227, -0.0686], [-0.1559, -0.3857, -0.1806], [-0.1835, -0.2161, -0.2219], [-0.1747, -0.1845, 0.0133]]}

**C/C=C/C(F)(F)F**

Relaxed:
{"atoms": ["C", "C", "C", "C", "F", "F", "F", "H", "H", "H", "H", "H"],
 "positions": [[0.125, -0.0392, -0.1474], [0.0644, -0.0166, -0.013], [-0.0628, 0.0163, 0.0066], [-0.1213, 0.0378, 0.1417], [-0.2234, -0.0462, 0.1646], [-0.1707, 0.162, 0.1542], [-0.0329, 0.0205, 0.2404], [0.2082, 0.0293, -0.1638], [0.0522, -0.0248, -0.2268], [0.165, -0.1403, -0.1547], [0.1289, -0.0282, 0.0732], [-0.1325, 0.0294, -0.0751]]}

25.8 kJ/mol higher:
{"atoms": ["C", "C", "C", "C", "F", "F", "F", "H", "H", "H", "H", "H"],
 "positions": [[0.125, -0.0392, -0.1474], [0.0644, -0.0166, -0.013], [-0.0628, 0.0163, 0.0066], [-0.1213, 0.0378, 0.1417], [-0.2234, -0.0462, 0.1646], [-0.1707, 0.162, 0.1542], [-0.0241, 0.0187, 0.2503], [0.2082, 0.0293, -0.1638], [0.0522, -0.0248, -0.2268], [0.165, -0.1403, -0.1547], [0.1289, -0.0282, 0.0732], [-0.1325, 0.0294, -0.0751]]}

**CCCO/C=C\c1ccc(C)cc1**

253.5 kJ/mol higher:
{"atoms": ["C", "C", "C", "O", "C", "C", "C", "C", "C", "C", "C", "C", "C", "H", "H", "H", "H", "H", "H", "H", "H", "H", "H", "H", "H", "H", "H", "H", "H"],
 "positions": [[-0.1652, 0.1508, -0.2559], [-0.0469, 0.107, -0.3542], [0.0753, 0.1371, -0.3055], [0.1109, 0.0791, -0.1819], [0.1365, -0.0549, -0.1889], [0.1181, -0.1435, -0.079], [0.0659, -0.1037, 0.0599], [0.0364, 0.0233, 0.1066], [-0.0057, 0.0418, 0.2275], [-0.0299, -0.054, 0.3217], [-0.0669, -0.0338, 0.4611], [0.0067, -0.1846, 0.2847], [0.0575, -0.2166, 0.1502], [-0.1542, 0.2582, -0.2415], [-0.261, 0.13, -0.2899], [-0.1479, 0.1079, -0.1533], [-0.0651, 0.1515, -0.4562], [-0.0603, -0.009, -0.3704], [0.101, 0.2434, -0.3001], [0.1587, 0.0987, -0.3817], [0.1658, -0.0977, -0.2769], [0.1346, -0.2477, -0.0959], [0.0573, 0.1028, 0.0414], [-0.0283, 0.1447, 0.268], [-0.1769, 0.004, 0.4608], [-0.0647, -0.1155, 0.5176], [-0.0135, 0.0425, 0.5095], [-0.005, -0.2646, 0.3522], [0.0724, -0.3088, 0.118]]}

Relaxed:
{"atoms": ["C", "C", "C", "O", "C", "C", "C", "C", "C", "C", "C", "C", "C", "H", "H", "H", "H", "H", "H", "H", "H", "H", "H", "H", "H", "H", "H", "H", "H"],
 "positions": [[-0.1609, 0.1536, -0.2559], [-0.0542, 0.1054, -0.353], [0.0861, 0.1356, -0.3041], [0.1116, 0.077, -0.1766], [0.1302, -0.0573, -0.1802], [0.114, -0.1383, -0.0747], [0.0683, -0.106, 0.0603], [0.04, 0.0241, 0.1048], [-0.0046, 0.0462, 0.2342], [-0.0227, -0.0588, 0.3245], [-0.0723, -0.0324, 0.4638], [0.0063, -0.1877, 0.2807], [0.0509, -0.2108, 0.1512], [-0.1542, 0.2616, -0.2414], [-0.2607, 0.1308, -0.293], [-0.1489, 0.106, -0.1588], [-0.0667, 0.1528, -0.4507], [-0.0638, -0.0023, -0.3687], [0.0997, 0.2427, -0.2893], [0.1612, 0.1007, -0.3756], [0.1635, -0.097, -0.2756], [0.1378, -0.2422, -0.0933], [0.054, 0.1075, 0.0378], [-0.0254, 0.1476, 0.2662], [-0.1759, 0.0014, 0.4625], [-0.0671, -0.1222, 0.525], [-0.0132, 0.0451, 0.5124], [-0.006, -0.2712, 0.3486], [0.0727, -0.3121, 0.1196]]}